Conformers (computed, isolated molecules, atoms numbered as in the SMILES, hydrogens last, ±0.4 kJ/mol):

FC(F)[C@@H]1C[C@@H]1CCC[C@H]1CNc2ccccc21:

conformer: shape | ΔE (kJ/mol)
- 1: F1-C2-C4-C5 166°; C5-C6-C7-C8 -150°; C6-C7-C8-C9 -173°; C7-C8-C9-C10 -76°; C8-C9-C10-C11 -53° | 0.00
- 2: F1-C2-C4-C5 -85°; C5-C6-C7-C8 -155°; C6-C7-C8-C9 179°; C7-C8-C9-C10 -179°; C8-C9-C10-C11 -179° | 4.37
- 3: F1-C2-C4-C5 -86°; C5-C6-C7-C8 -156°; C6-C7-C8-C9 -179°; C7-C8-C9-C10 -179°; C8-C9-C10-C11 74° | 4.81
- 4: F1-C2-C4-C5 -85°; C5-C6-C7-C8 -137°; C6-C7-C8-C9 -54°; C7-C8-C9-C10 172°; C8-C9-C10-C11 -178° | 5.72

FC(F)[C@@H]1C[C@H]1CCC[C@@H]1CNc2ccccc21:

- 1: F1-C2-C4-C5 -84°; C5-C6-C7-C8 137°; C6-C7-C8-C9 62°; C7-C8-C9-C10 -161°; C8-C9-C10-C11 180° | 0.00
- 2: F1-C2-C4-C5 151°; C5-C6-C7-C8 142°; C6-C7-C8-C9 63°; C7-C8-C9-C10 -178°; C8-C9-C10-C11 59° | 3.44
- 3: F1-C2-C4-C5 -86°; C5-C6-C7-C8 162°; C6-C7-C8-C9 -68°; C7-C8-C9-C10 176°; C8-C9-C10-C11 56° | 3.72
- 4: F1-C2-C4-C5 -83°; C5-C6-C7-C8 151°; C6-C7-C8-C9 -172°; C7-C8-C9-C10 84°; C8-C9-C10-C11 55° | 3.77
- 5: F1-C2-C4-C5 -82°; C5-C6-C7-C8 151°; C6-C7-C8-C9 179°; C7-C8-C9-C10 177°; C8-C9-C10-C11 57° | 4.30

Oc1ccccc1[C@@H](O)c1cccnc1:

- 1: H16-O1-C2-C3 -164°; C6-C7-C8-O9 147°; C7-C8-O9-H22 169°; C7-C8-C10-C11 -49°; hydrogen bond O1-H···O9 1.81 Å | 0.00
- 2: H16-O1-C2-C3 -167°; C6-C7-C8-O9 138°; C7-C8-O9-H22 -62°; C7-C8-C10-C11 10°; hydrogen bond O1-H···O9 1.91 Å | 0.26
- 3: H16-O1-C2-C3 -165°; C6-C7-C8-O9 133°; C7-C8-O9-H22 -59°; C7-C8-C10-C11 -151°; hydrogen bond O1-H···O9 1.95 Å | 0.52
- 4: H16-O1-C2-C3 -165°; C6-C7-C8-O9 148°; C7-C8-O9-H22 166°; C7-C8-C10-C11 130°; hydrogen bond O1-H···O9 1.81 Å | 4.75
- 5: H16-O1-C2-C3 3°; C6-C7-C8-O9 123°; C7-C8-O9-H22 58°; C7-C8-C10-C11 -152° | 8.66

NCc1ccc(CF)o1:

- 1: H10-N1-C2-C3 -69°; N1-C2-C3-C4 -14°; C5-C6-C7-F8 101° | 0.00
- 2: H10-N1-C2-C3 -59°; N1-C2-C3-C4 -115°; C5-C6-C7-F8 -104° | 1.58
- 3: H10-N1-C2-C3 60°; N1-C2-C3-C4 111°; C5-C6-C7-F8 -3° | 3.73
- 4: H10-N1-C2-C3 -70°; N1-C2-C3-C4 -16°; C5-C6-C7-F8 1° | 7.82